## Effects of one substituent, calculated (isolated molecules, 298.15 K, ±0.02 eV)

### Bond dissociation enthalpy

substituent,molecule,product,bond dissociation enthalpy (eV)
ethynyl,C#CC(CC1CC1)C(=O)O,C#CC(CC1CC1)C([O])=O + [H],4.728
methyl,CC(CC1CC1)C(=O)O,CC(CC1CC1)C([O])=O + [H],4.730
H,O=C(O)CCC1CC1,[O]C(=O)CCC1CC1 + [H],4.746
4-methylphenyl,Cc1ccc(C(CC2CC2)C(=O)O)cc1,Cc1ccc(C(CC2CC2)C([O])=O)cc1 + [H],4.749
4-nitrophenyl,O=C(O)C(CC1CC1)c1ccc([N+](=O)[O-])cc1,[O]C(=O)C(CC1CC1)c1ccc([N+](=O)[O-])cc1 + [H],4.777
hydroxymethyl,O=C(O)C(CO)CC1CC1,[O]C(=O)C(CO)CC1CC1 + [H],4.783

substituent,molecule,product,bond dissociation enthalpy (eV)
silyl,CSCC(=O)CC(O)[SiH3],[CH2]SC + O=[C]CC(O)[SiH3],3.369
H,CSCC(=O)CCO,[CH2]SC + O=[C]CCO,3.373
ethyl,CCC(O)CC(=O)CSC,CCC(O)C[C]=O + [CH2]SC,3.374
4-nitrophenyl,CSCC(=O)CC(O)c1ccc([N+](=O)[O-])cc1,[CH2]SC + O=[C]CC(O)c1ccc([N+](=O)[O-])cc1,3.415
cyano,CSCC(=O)CC(O)C#N,[CH2]SC + N#CC(O)C[C]=O,3.431
nitro,CSCC(=O)CC(O)[N+](=O)[O-],[CH2]SC + O=[C]CC(O)[N+](=O)[O-],3.493

### Proton affinity

substituent,molecule,product,proton affinity (eV)
fluoro,CC(C)(C)c1cccc(C(=O)NCF)c1,CC(C)(C)c1cccc(C(=[OH+])NCF)c1,9.195
chloro,CC(C)(C)c1cccc(C(=O)NCCl)c1,CC(C)(C)c1cccc(C(=[OH+])NCCl)c1,9.244
formyl,CC(C)(C)c1cccc(C(=O)NCC=O)c1,CC(C)(C)c1cccc(C(=[OH+])NCC=O)c1,9.471
carboxy,CC(C)(C)c1cccc(C(=O)NCC(=O)O)c1,CC(C)(C)c1cccc(C(=[OH+])NCC(=O)O)c1,9.488
acetamido,CC(=O)NCNC(=O)c1cccc(C(C)(C)C)c1,CC(=O)NCNC(=[OH+])c1cccc(C(C)(C)C)c1,9.555
H,CNC(=O)c1cccc(C(C)(C)C)c1,CNC(=[OH+])c1cccc(C(C)(C)C)c1,9.561
amino,CC(C)(C)c1cccc(C(=O)NCN)c1,CC(C)(C)c1cccc(C(=[OH+])NCN)c1,9.587
methyl,CCNC(=O)c1cccc(C(C)(C)C)c1,CCNC(=[OH+])c1cccc(C(C)(C)C)c1,9.603
methoxycarbonyl,COC(=O)CNC(=O)c1cccc(C(C)(C)C)c1,COC(=O)CNC(=[OH+])c1cccc(C(C)(C)C)c1,9.645
acetoxy,CC(=O)OCNC(=O)c1cccc(C(C)(C)C)c1,CC(=O)OCNC(=[OH+])c1cccc(C(C)(C)C)c1,9.652
cyclopropyl,CC(C)(C)c1cccc(C(=O)NCC2CC2)c1,CC(C)(C)c1cccc(C(=[OH+])NCC2CC2)c1,9.678
tert-butyl,CC(C)(C)CNC(=O)c1cccc(C(C)(C)C)c1,CC(C)(C)CNC(=[OH+])c1cccc(C(C)(C)C)c1,9.684